# Calculated geometry (gas phase, Å, at the energy minimum)

32
C9H12N4O5S2
O -3.2552 1.0276 -2.5308
C -2.4218 0.1372 -0.6115
H 2.3295 -1.0390 -2.4136
H 1.5954 0.2844 1.0098
O -1.7103 -0.5081 -2.6495
C 0.9547 -0.2005 -0.9868
C 3.2616 1.5785 -1.5834
C -3.0897 0.6628 1.3677
S 2.1225 1.2932 -2.9793
C -1.6695 -0.6486 0.2055
H 0.5401 -1.3284 3.2381
N -0.0687 -0.5264 3.1627
H 0.7482 -0.6286 -3.0932
C 2.0338 0.2423 0.0124
N -2.4725 0.2328 -2.0417
O -1.6656 -2.3792 2.9086
N 0.5105 -1.5184 -0.5797
O -2.3861 -0.2668 4.0400
H 2.8167 -0.5199 0.0283
H -3.6926 1.2028 2.0738
H 0.0894 0.1781 3.8680
C -2.1317 -0.2879 1.5171
H 0.1529 0.5456 -0.9867
S -1.6386 -0.9620 3.0466
C 1.5206 -0.3067 -2.3986
N 2.6484 1.5274 -0.2797
H 1.9590 2.2651 -0.2042
O -3.2796 0.9321 0.0601
H 3.7049 2.5573 -1.7488
C -0.6437 -1.6868 -0.0785
H -0.9126 -2.6859 0.2531
H 4.0499 0.8261 -1.6258

Structure: NS(=O)(=O)c1coc([N+](=O)[O-])c1/C=N\[C@H]1CNCSC1

27
C8H14O4S
C 1.1069 0.9025 1.5229
H -2.9645 -0.7857 1.1454
H 3.5698 0.5434 0.4948
S -2.9413 0.6087 -0.7506
C -0.5753 -0.6880 -0.4356
O -3.8749 0.8716 -1.8038
H -4.4651 0.1691 0.9173
C -3.7104 -0.4464 0.4332
H -1.2736 0.1808 -2.2930
O -2.3095 1.6886 -0.0536
H -4.1739 -1.2804 -0.0856
C 2.8048 0.4815 -0.2804
C 0.9385 0.4538 2.7640
H 0.6562 1.1170 3.5683
H 1.6089 -1.0101 0.7266
H 1.0731 -0.5933 3.0000
H 2.5027 -0.5119 -2.1794
C 3.2543 -0.4514 -1.3947
H 2.6536 1.4930 -0.6620
H 4.1820 -0.1018 -1.8432
O 0.4943 0.0771 -0.6391
O -0.7023 -1.4947 0.4517
H -2.1018 -1.3296 -1.8049
H 0.9444 1.9462 1.2800
C 1.5251 0.0233 0.3899
H 3.4250 -1.4576 -1.0111
C -1.6470 -0.4056 -1.4570

Structure: C=C[C@H](CC)OC(=O)CS(C)(=O)=O

24
C7H15NO
C -0.7773 -0.5275 -1.0702
H -1.2711 -1.3734 -1.5527
H 0.1801 0.1086 1.8863
H 0.7362 -1.8878 0.3703
H -0.5451 2.1760 -0.2334
C 1.4602 1.3733 -0.0825
H -1.6348 -2.6044 0.4542
C -1.0721 -1.8616 1.0328
C -0.5704 0.5918 1.2577
N 0.6749 -0.7032 -1.2138
H -1.4865 -1.8488 2.0426
C -1.2396 -0.4884 0.3854
H -1.1074 0.3769 -1.5962
C 1.3889 0.5644 -1.3664
H -1.3273 0.9912 1.9347
H -2.3154 -0.2884 0.3443
H 2.0194 2.2841 -0.3074
H 0.2834 2.5448 1.2587
O 0.2843 -2.2487 1.1490
H 2.0392 0.8165 0.6584
H 2.4018 0.3358 -1.6992
C 0.1113 1.7496 0.5312
H 0.9163 1.1803 -2.1457
H 0.8509 -1.2611 -2.0380

Structure: OC[C@H]1CCCCNC1

24
C8H12O4
C -1.6438 -0.4436 0.4912
H 1.9110 4.2624 1.7267
C -1.1111 0.9570 0.4353
C 0.1129 -2.8436 -1.3851
O -1.1480 1.7188 -0.4813
C -0.5449 -1.4086 0.0644
H -0.7348 -0.9388 -2.0577
O 1.7611 1.3716 0.3856
O 0.1806 2.4902 1.5726
H 2.9830 3.6565 0.4329
H -0.8233 -3.6088 0.5420
H 1.3881 4.3354 0.0438
H 0.9365 -0.7232 -1.5000
H -0.1321 -3.3556 -2.3122
C 1.9567 3.7545 0.7674
C -0.9326 -2.8694 -0.2482
H -1.9455 -2.9199 -0.6497
H 0.2708 -1.3797 0.7878
H -2.4829 -0.4969 -0.2006
C 0.0262 -1.3012 -1.3657
H -1.9885 -0.6776 1.4981
O -0.4739 1.2206 1.6310
H 1.0838 -3.1878 -1.0334
C 1.3507 2.3879 0.8550

Structure: CC(=O)OOC(=O)CC1CCC1